Calculated conformers (gas phase, atoms numbered as in the SMILES, hydrogens last, machine-learned potential, ±0.4 kJ/mol)

O=C(c1cc([C@@H](CF)c2cncc3c2NC3)ccn1)c1cnco1

| conformer | shape | relative energy (kJ/mol) |
| --- | --- | --- |
| 1 | O1-C2-C3-C4 1°; C4-C5-C6-C7 87°; C5-C6-C7-F8 -176°; C5-C6-C9-C10 65°; O1-C2-C20-C21 -179° | 0.00 |
| 2 | O1-C2-C3-C4 -3°; C4-C5-C6-C7 92°; C5-C6-C7-F8 62°; C5-C6-C9-C10 58°; O1-C2-C20-C21 178° | 0.72 |
| 3 | O1-C2-C3-C4 1°; C4-C5-C6-C7 -17°; C5-C6-C7-F8 71°; C5-C6-C9-C10 124°; O1-C2-C20-C21 178° | 0.83 |
| 4 | O1-C2-C3-C4 2°; C4-C5-C6-C7 175°; C5-C6-C7-F8 -60°; C5-C6-C9-C10 138°; O1-C2-C20-C21 -179° | 1.45 |
| 5 | O1-C2-C3-C4 1°; C4-C5-C6-C7 173°; C5-C6-C7-F8 -60°; C5-C6-C9-C10 135°; O1-C2-C20-C21 179° | 1.59 |

O=C(c1cc(NO)c2ccccc2c1)N(c1ccncn1)C(F)F

| conformer | shape | relative energy (kJ/mol) |
| --- | --- | --- |
| 1 | O1-C2-C3-C4 144°; C4-C5-N6-O7 -12°; C5-N6-O7-H27 122°; O1-C2-N15-C16 148°; C2-N15-C16-C17 152° | 0.00 |
| 2 | O1-C2-C3-C4 -36°; C4-C5-N6-O7 -15°; C5-N6-O7-H27 120°; O1-C2-N15-C16 146°; C2-N15-C16-C17 153° | 0.98 |
| 3 | O1-C2-C3-C4 -36°; C4-C5-N6-O7 14°; C5-N6-O7-H27 -120°; O1-C2-N15-C16 146°; C2-N15-C16-C17 152° | 1.31 |
| 4 | O1-C2-C3-C4 36°; C4-C5-N6-O7 -15°; C5-N6-O7-H27 122°; O1-C2-N15-C16 -154°; C2-N15-C16-C17 39° | 7.69 |
| 5 | O1-C2-C3-C4 140°; C4-C5-N6-O7 -15°; C5-N6-O7-H27 119°; O1-C2-N15-C16 -23°; C2-N15-C16-C17 -15° | 15.62 |

O=C(c1cc2c([nH]1)CC2)c1cocc1C(=O)[C@@H]1CC[C@@H]2C[C@@H]2C1

| conformer | shape | relative energy (kJ/mol) |
| --- | --- | --- |
| 1 | O1-C2-C3-C4 168°; O1-C2-C10-C11 142°; C13-C14-C15-O16 -32°; C14-C15-C17-C18 -108° | 0.00 |
| 2 | O1-C2-C3-C4 -172°; O1-C2-C10-C11 50°; C13-C14-C15-O16 31°; C14-C15-C17-C18 -175° | 1.41 |
| 3 | O1-C2-C3-C4 -170°; O1-C2-C10-C11 53°; C13-C14-C15-O16 -156°; C14-C15-C17-C18 -160° | 5.09 |
| 4 | O1-C2-C3-C4 15°; O1-C2-C10-C11 43°; C13-C14-C15-O16 38°; C14-C15-C17-C18 -149° | 10.14 |
| 5 | O1-C2-C3-C4 -168°; O1-C2-C10-C11 56°; C13-C14-C15-O16 -153°; C14-C15-C17-C18 47° | 15.44 |

O=C(c1cc2ccncc2o1)[C@@H]1CC[C@@H]2SNC[C@H]21

| conformer | shape | relative energy (kJ/mol) |
| --- | --- | --- |
| 1 | O1-C2-C3-C4 -1°; O1-C2-C12-C13 111° | 0.00 |
| 2 | O1-C2-C3-C4 4°; O1-C2-C12-C13 21° | 0.03 |
| 3 | O1-C2-C3-C4 -1°; O1-C2-C12-C13 -125° | 6.05 |
| 4 | O1-C2-C3-C4 1°; O1-C2-C12-C13 -126° | 6.65 |
| 5 | O1-C2-C3-C4 -180°; O1-C2-C12-C13 26° | 6.75 |

O=C(c1cc2ccncc2o1)[C@@H]1CC[C@H]2SNC[C@H]21

| conformer | shape | relative energy (kJ/mol) |
| --- | --- | --- |
| 1 | O1-C2-C3-C4 3°; O1-C2-C12-C13 9° | 0.00 |
| 2 | O1-C2-C3-C4 4°; O1-C2-C12-C13 7° | 0.85 |
| 3 | O1-C2-C3-C4 178°; O1-C2-C12-C13 96° | 5.56 |
| 4 | O1-C2-C3-C4 1°; O1-C2-C12-C13 -115° | 13.04 |

O=C(c1cc2nocc2cn1)c1cnc(Br)[nH]1

| conformer | shape | relative energy (kJ/mol) |
| --- | --- | --- |
| 1 | O1-C2-C3-C4 0°; O1-C2-C12-C13 -180° | 0.00 |
| 2 | O1-C2-C3-C4 0°; O1-C2-C12-C13 0°; hydrogen bond N17-H···N11 2.06 Å | 0.91 |